Computed enthalpies of homolysis (isolated molecules, 298.15 K, machine-learned potential, ±0.5 kcal/mol)

**CCc1coc(C)n1**

| bond | radicals formed | enthalpy of homolysis (kcal/mol) |
| --- | --- | --- |
| C-C | [CH3] (methyl radical) + [CH2]c1coc(C)n1 | 78.6 |
| C-C | [CH2]C (ethyl radical) + Cc1n[c]co1 | 110.4 |
| C-C | CCc1co[c]n1 + [CH3] (methyl radical) | 113.1 |
| C-H | [CH2]Cc1coc(C)n1 + [H] (hydrogen atom) | 102.1 |
| C-H | C[CH]c1coc(C)n1 + [H] (hydrogen atom) | 88.2 |
| C-H | CCc1[c]oc(C)n1 + [H] (hydrogen atom) | 121.1 |
| C-H | [CH2]c1nc(CC)co1 + [H] (hydrogen atom) | 90.2 |

**CCc1coc(CC)n1**

| bond | radicals formed | enthalpy of homolysis (kcal/mol) |
| --- | --- | --- |
| C-C | [CH3] (methyl radical) + [CH2]c1coc(CC)n1 | 78.9 |
| C-C | [CH2]C (ethyl radical) + CCc1n[c]co1 | 110.3 |
| C-C | CCc1co[c]n1 + [CH2]C (ethyl radical) | 111.9 |
| C-C | [CH2]c1nc(CC)co1 + [CH3] (methyl radical) | 78.0 |
| C-H | [CH2]Cc1coc(CC)n1 + [H] (hydrogen atom) | 102.1 |
| C-H | C[CH]c1coc(CC)n1 + [H] (hydrogen atom) | 88.6 |
| C-H | CCc1[c]oc(CC)n1 + [H] (hydrogen atom) | 121.1 |
| C-H | C[CH]c1nc(CC)co1 + [H] (hydrogen atom) | 86.9 |
| C-H | [CH2]Cc1nc(CC)co1 + [H] (hydrogen atom) | 102.7 |

**CCc1coc(CO)n1**

| bond | radicals formed | enthalpy of homolysis (kcal/mol) |
| --- | --- | --- |
| C-C | [CH3] (methyl radical) + [CH2]c1coc(CO)n1 | 78.8 |
| C-C | [CH2]C (ethyl radical) + OCc1n[c]co1 | 111.1 |
| C-C | CCc1co[c]n1 + [CH2]O | 108.2 |
| C-O | [CH2]c1nc(CC)co1 + [OH] (hydroxyl radical) | 81.1 |
| C-H | [CH2]Cc1coc(CO)n1 + [H] (hydrogen atom) | 102.2 |
| C-H | C[CH]c1coc(CO)n1 + [H] (hydrogen atom) | 88.3 |
| C-H | CCc1[c]oc(CO)n1 + [H] (hydrogen atom) | 121.7 |
| C-H | CCc1coc([CH]O)n1 + [H] (hydrogen atom) | 81.7 |
| O-H | CCc1coc(C[O])n1 + [H] (hydrogen atom) | 107.9 |